Reaction enthalpies from bond strengths (calculated, gas phase, 298.15 K, bond dissociation enthalpies in kcal/mol, ±0.5 kcal/mol)

OCCCCC(F)(F)F + methane, C → fluoromethane, CF + OCCCCC(F)F: ΔH 21.0 kcal/mol
  broken: F-C in OCCCCC(F)(F)F 127.9, C-H in methane, C 104.7
  formed: F-C in fluoromethane, CF 110.3, C-H in OCCCCC(F)F 101.3